Relaxed molecules, calculated positions (Å). Atoms in the order of the SMILES, hydrogens last

**COC(=O)c1cc(C(C)C)[nH]n1**

24
COC(=O)c1cc(C(C)C)[nH]n1
C 2.105 -3.647 2.474
O 1.355 -2.451 2.251
C 1.376 -2.020 0.988
O 1.974 -2.572 0.094
C 0.588 -0.791 0.784
C 0.429 -0.118 -0.445
C -0.379 0.959 -0.156
C -0.961 2.043 -1.008
C -2.465 1.832 -1.200
C -0.252 2.110 -2.354
N -0.641 0.864 1.175
N -0.067 -0.186 1.773
H 3.152 -3.493 2.224
H 1.989 -3.868 3.528
H 1.711 -4.458 1.865
H 0.856 -0.395 -1.390
H -0.811 2.995 -0.489
H -2.892 2.647 -1.783
H -2.647 0.896 -1.728
H -2.992 1.786 -0.247
H 0.817 2.274 -2.234
H -0.661 2.921 -2.954
H -0.396 1.181 -2.905
H -1.193 1.489 1.732

**C/C=C/[C@H](O)c1ccc(N)cc1**

25
C/C=C/[C@H](O)c1ccc(N)cc1
C -3.564 -1.240 -1.789
C -2.889 -0.406 -0.748
C -1.734 0.238 -0.920
C -1.083 1.067 0.146
O -1.031 2.436 -0.248
C 0.326 0.603 0.423
C 1.438 1.332 0.016
C 2.723 0.864 0.262
C 2.926 -0.348 0.920
N 4.218 -0.849 1.117
C 1.811 -1.085 1.324
C 0.531 -0.610 1.078
H -4.555 -0.850 -2.021
H -3.698 -2.264 -1.439
H -2.980 -1.266 -2.707
H -3.382 -0.332 0.218
H -1.209 0.188 -1.869
H -1.670 0.971 1.067
H -1.904 2.667 -0.571
H 1.296 2.278 -0.485
H 3.578 1.443 -0.062
H 4.297 -1.476 1.901
H 4.927 -0.136 1.156
H 1.948 -2.031 1.832
H -0.321 -1.196 1.398

**O=C1[C@H](CO)CC[C@H]1B(O)O**

22
O=C1[C@H](CO)CC[C@H]1B(O)O
O 2.022 0.052 0.002
C 0.804 0.042 0.006
C -0.075 1.081 -0.664
C 0.529 2.474 -0.585
O 1.722 2.581 -1.328
C -1.426 0.887 0.023
C -1.485 -0.621 0.305
C -0.049 -0.990 0.705
B 0.467 -2.483 0.486
O 1.780 -2.746 0.320
O -0.386 -3.545 0.476
H -0.147 0.793 -1.718
H -0.167 3.202 -1.002
H 0.693 2.735 0.467
H 2.308 1.887 -1.007
H -1.434 1.438 0.968
H -2.260 1.243 -0.578
H -1.769 -1.148 -0.609
H -2.217 -0.870 1.072
H 0.097 -0.785 1.774
H 2.295 -1.930 0.291
H -1.301 -3.297 0.595